**Bond dissociation enthalpies, computed (isolated molecules, 298.15 K, some bonds left out, ±2 kJ/mol)**

**FC(F)(F)c1nc(Br)co1**

bond: radicals formed; bond dissociation enthalpy (kJ/mol)
C-F: fluorine atom, [F] + F[C](F)c1nc(Br)co1; 491
C-C: F[C](F)F + Brc1co[c]n1; 463
C-Br: FC(F)(F)c1n[c]co1 + bromine atom, [Br]; 356
C-H: FC(F)(F)c1nc(Br)[c]o1 + hydrogen atom, [H]; 518

**CC(=C=O)CCO**

C-C: methyl radical, [CH3] + O=C=[C]CCO; 376
C-C: C[C]=C=O + [CH2]CO; 377
C-C: [CH2]C(C)=C=O + [CH2]O; 317
C-O: [CH2]CC(C)=C=O + hydroxyl radical, [OH]; 399
C-H: [CH2]C(=C=O)CCO + hydrogen atom, [H]; 376
C-H: CC(=C=O)[CH]CO + hydrogen atom, [H]; 375
C-H: CC(=C=O)C[CH]O + hydrogen atom, [H]; 402
O-H: CC(=C=O)CC[O] + hydrogen atom, [H]; 443

**CC(C)c1cccc2ccc([N+](=O)[O-])cc12**

C-C: methyl radical, [CH3] + C[CH]c1cccc2ccc([N+](=O)[O-])cc12; 313
C-C: isopropyl radical, C[CH]C + O=[N+]([O-])c1ccc2ccc[c]c2c1; 422
C-H: [CH2]C(C)c1cccc2ccc([N+](=O)[O-])cc12 + hydrogen atom, [H]; 427
C-H: C[C](C)c1cccc2ccc([N+](=O)[O-])cc12 + hydrogen atom, [H]; 370
C-H: CC(C)c1[c]ccc2ccc([N+](=O)[O-])cc12 + hydrogen atom, [H]; 468
C-H: CC(C)c1c[c]cc2ccc([N+](=O)[O-])cc12 + hydrogen atom, [H]; 472
C-H: CC(C)c1cc[c]c2ccc([N+](=O)[O-])cc12 + hydrogen atom, [H]; 476
C-H: CC(C)c1cccc2[c]cc([N+](=O)[O-])cc12 + hydrogen atom, [H]; 475
C-H: CC(C)c1cccc2c[c]c([N+](=O)[O-])cc12 + hydrogen atom, [H]; 484
C-H: CC(C)c1cccc2ccc([N+](=O)[O-])[c]c12 + hydrogen atom, [H]; 477
C-N: CC(C)c1cccc2cc[c]cc12 + O=[N+][O-]; 311

**C=Cc1ccc2c(C=C)c[nH]c2c1**

C-C: vinyl radical, [CH]=C + C=Cc1c[nH]c2c[c]ccc12; 487
C-C: C=Cc1ccc2[c]c[nH]c2c1 + vinyl radical, [CH]=C; 517
C-H: [CH]=Cc1ccc2c(C=C)c[nH]c2c1 + hydrogen atom, [H]; 464
C-H: C=[C]c1ccc2c(C=C)c[nH]c2c1 + hydrogen atom, [H]; 431
C-H: C=Cc1[c]cc2c(C=C)c[nH]c2c1 + hydrogen atom, [H]; 470
C-H: C=Cc1c[c]c2c(C=C)c[nH]c2c1 + hydrogen atom, [H]; 467
C-H: C=[C]c1c[nH]c2cc(C=C)ccc12 + hydrogen atom, [H]; 432
C-H: [CH]=Cc1c[nH]c2cc(C=C)ccc12 + hydrogen atom, [H]; 462
C-H: C=Cc1ccc2c(C=C)[c][nH]c2c1 + hydrogen atom, [H]; 500
N-H: C=CC1=C[N]c2cc(C=C)ccc21 + hydrogen atom, [H]; 358
C-H: C=Cc1[c]c2[nH]cc(C=C)c2cc1 + hydrogen atom, [H]; 475

**CC(=O)NC1(C)Cc2c(cccc2C(N)=O)S1**

C-C: methyl radical, [CH3] + CC1(N[C]=O)Cc2c(cccc2C(N)=O)S1; 370
C-N: acetyl radical, C[C]=O + CC1([NH])Cc2c(cccc2C(N)=O)S1; 393
C-N: CC([NH])=O + C[C]1Cc2c(cccc2C(N)=O)S1; 368
C-C: CC(=O)N[C]1Cc2c(cccc2C(N)=O)S1 + methyl radical, [CH3]; 348
C-C: CC(=O)NC1(C)Cc2[c]cccc2S1 + N[C]=O; 421
C-N: CC(=O)NC1(C)Cc2c([C]=O)cccc2S1 + amino radical, [NH2]; 413
C-H: [CH2]C(=O)NC1(C)Cc2c(cccc2C(N)=O)S1 + hydrogen atom, [H]; 412
C-H: [CH2]C1(NC(C)=O)Cc2c(cccc2C(N)=O)S1 + hydrogen atom, [H]; 427
C-H: CC(=O)NC1(C)[CH]c2c(cccc2C(N)=O)S1 + hydrogen atom, [H]; 362
C-H: CC(=O)NC1(C)Cc2c([c]ccc2C(N)=O)S1 + hydrogen atom, [H]; 475
C-H: CC(=O)NC1(C)Cc2c(c[c]cc2C(N)=O)S1 + hydrogen atom, [H]; 472
C-H: CC(=O)NC1(C)Cc2c(C(N)=O)[c]ccc2S1 + hydrogen atom, [H]; 471
N-H: CC(=O)NC1(C)Cc2c(cccc2C([NH])=O)S1 + hydrogen atom, [H]; 469